# Bonds broken and formed, calculated (isolated molecules, 298.15 K, bond dissociation enthalpies in kJ/mol, ±2 kJ/mol)

C=CCSC=CC=O + hydrogen chloride (Cl) -> C=CC(Cl)SC=CC=O + hydrogen ([H][H]); broken C-H in C=CCSC=CC=O 347.9, Cl-H in hydrogen chloride (Cl) 431.1; formed C-Cl in C=CC(Cl)SC=CC=O 269.2, H-H in hydrogen ([H][H]) 435.4; ΔH 779.0 - 704.6 = 74.4 kJ/mol